Calculated conformers (gas phase, atoms numbered as in the SMILES, hydrogens last, from a machine-learned potential, ±0.4 kJ/mol):

**CC[C@H]1[C@H](O)[C@@H](NN)SC[C@@H]1SC**

conformer: shape | ΔE (kJ/mol)
- 1: C1-C2-C3-C4 -67°; C3-C4-O5-H21 -160°; C4-C6-N7-N8 -165°; C6-N7-N8-H24 159°; C10-C11-S12-C13 -74°; C2 on C3 equatorial; O5 on C4 equatorial; N7 on C6 equatorial; S12 on C11 equatorial | 0.00
- 2: C1-C2-C3-C4 105°; C3-C4-O5-H21 -158°; C4-C6-N7-N8 71°; C6-N7-N8-H24 31°; C10-C11-S12-C13 74°; C2 on C3 equatorial; O5 on C4 equatorial; N7 on C6 equatorial; S12 on C11 equatorial | 4.35
- 3: C1-C2-C3-C4 92°; C3-C4-O5-H21 -156°; C4-C6-N7-N8 70°; C6-N7-N8-H24 31°; C10-C11-S12-C13 -77°; C2 on C3 equatorial; O5 on C4 equatorial; N7 on C6 equatorial; S12 on C11 equatorial | 5.96
- 4: C1-C2-C3-C4 -65°; C3-C4-O5-H21 -150°; C4-C6-N7-N8 71°; C6-N7-N8-H24 -85°; C10-C11-S12-C13 162° | 12.10
- 5: C1-C2-C3-C4 162°; C3-C4-O5-H21 -162°; C4-C6-N7-N8 65°; C6-N7-N8-H24 77°; C10-C11-S12-C13 49° | 14.94

**CC[C@H]1[C@H]([N+](=O)[O-])C[C@H](Br)[C@@H](C)[C@@H]2CCCCC[C@@]21C(=O)OC**

- 1: C1-C2-C3-C4 104°; C3-C4-N5-O6 114°; C18-C19-C20-O21 -133°; C19-C20-O22-C23 -179° | 0.00
- 2: C1-C2-C3-C4 -71°; C3-C4-N5-O6 122°; C18-C19-C20-O21 -149°; C19-C20-O22-C23 179° | 3.56
- 3: C1-C2-C3-C4 105°; C3-C4-N5-O6 -69°; C18-C19-C20-O21 178°; C19-C20-O22-C23 -177° | 9.31
- 4: C1-C2-C3-C4 55°; C3-C4-N5-O6 161°; C18-C19-C20-O21 -126°; C19-C20-O22-C23 180° | 13.49

**CC[C@H]1[C@H]2C[C@H](/N=N/c3nnon3)C[C@@H](C)[C@]2(N)CN1C(F)(F)F**

- 1: C1-C2-C3-C4 -176°; C5-C6-N7-N8 119°; N7-N8-C9-N10 -2°; C15-C17-N18-H41 -166°; C19-N20-C21-F22 -64°; C3 on C4 equatorial; N7 on C6 axial; C16 on C15 equatorial; N18 on C17 axial; C19 on C17 equatorial | 0.00
- 2: C1-C2-C3-C4 86°; C5-C6-N7-N8 -134°; N7-N8-C9-N10 5°; C15-C17-N18-H41 73°; C19-N20-C21-F22 55°; C3 on C4 equatorial; N7 on C6 axial; C16 on C15 equatorial; N18 on C17 axial; C19 on C17 equatorial | 7.12
- 3: C1-C2-C3-C4 180°; C5-C6-N7-N8 -129°; N7-N8-C9-N10 4°; C15-C17-N18-H41 -71°; C19-N20-C21-F22 175°; C3 on C4 equatorial; N7 on C6 axial; C16 on C15 equatorial; N18 on C17 axial; C19 on C17 equatorial | 7.47
- 4: C1-C2-C3-C4 82°; C5-C6-N7-N8 128°; N7-N8-C9-N10 152°; C15-C17-N18-H41 -72°; C19-N20-C21-F22 -66°; C3 on C4 equatorial; N7 on C6 axial; C16 on C15 equatorial; N18 on C17 axial; C19 on C17 equatorial | 11.51
- 5: C1-C2-C3-C4 -72°; C5-C6-N7-N8 124°; N7-N8-C9-N10 150°; C15-C17-N18-H41 71°; C19-N20-C21-F22 -65°; C3 on C4 equatorial; N7 on C6 axial; C16 on C15 equatorial; N18 on C17 axial; C19 on C17 equatorial | 13.09